Calculated positions (Å) and forces (eV/Å, ±0.009), a distorted molecule. Atoms in the order of the SMILES, hydrogens last

CCc1ccc(N)cc1

Energy above the relaxed shape: 9.150 eV

Positions:
C1 2.259 1.751 0.667
C2 1.049 1.231 1.486
C3 0.060 0.298 0.712
C4 -0.807 0.795 -0.006
C5 -1.673 0.277 -1.050
C6 -1.366 -1.292 -1.065
N7 -2.438 -2.160 -1.804
C8 -0.401 -1.893 -0.210
C9 0.281 -1.097 0.630
H10 2.037 2.568 -0.227
H11 2.965 2.557 1.474
H12 2.792 1.073 0.166
H13 1.509 0.419 2.232
H14 0.602 1.922 1.857
H15 -0.917 1.986 0.096
H16 -2.343 0.550 -1.549
H17 -1.953 -2.788 -2.123
H18 -2.653 -1.541 -2.559
H19 -0.080 -2.661 -0.280
H20 1.328 -1.561 1.032

Forces:
C1 -1.300 7.221 1.791
C2 6.285 -11.243 -4.188
C3 7.745 -3.835 5.291
C4 -9.188 8.893 -7.409
C5 13.345 -11.090 10.073
C6 -3.967 2.427 -0.469
N7 -2.900 10.379 5.754
C8 -7.687 16.990 -0.177
C9 4.300 0.461 1.468
H10 -0.194 -1.932 2.281
H11 -1.790 -2.875 -2.414
H12 2.385 -2.863 -1.187
H13 -0.871 2.350 -0.851
H14 -5.255 8.007 4.918
H15 0.178 -2.367 -0.242
H16 -9.747 4.868 -7.121
H17 6.084 -9.140 -4.559
H18 -0.631 0.030 -0.627
H19 5.994 -17.473 -1.943
H20 -2.784 1.191 -0.390